Bonds broken and formed (computed, gas phase, 298.15 K, bond dissociation enthalpies in kJ/mol, ±1.8 kJ/mol):

CPC1CC1 + S -> CPS + C1CC1
Broken: P-C in CPC1CC1 341.4, S-H in S 380.5
Formed: P-S in CPS 288.4, C-H in C1CC1 454.7
ΔH = 721.9 - 743.1 = -21.2 kJ/mol

CPC=O + C -> CC=O + CP
Broken: C-P in CPC=O 264.5, C-H in C 438.0
Formed: C-C in CC=O 353.0, P-H in CP 339.3
ΔH = 702.5 - 692.3 = 10.2 kJ/mol

CPCC(=O)O + Br -> CBr + O=C(O)CP
Broken: C-P in CPCC(=O)O 313.0, Br-H in Br 364.7
Formed: C-Br in CBr 293.5, P-H in O=C(O)CP 344.0
ΔH = 677.7 - 637.5 = 40.2 kJ/mol